## Computed conformers (isolated molecules, atoms numbered as in the SMILES, hydrogens last, machine-learned potential, ±0.1 kcal/mol)

### CC[C@@]12OCCC[C@@H]1SCC[C@H]2C(F)F

| conformer | shape | energy above the lowest (kcal/mol) |
| --- | --- | --- |
| 1 | C1-C2-C3-O4 54°; C11-C12-C13-F14 72°; C2 on C3 axial; C12 on C3 equatorial; S9 on C8 axial; C2 on C3 equatorial; O4 on C3 axial; C7 on C8 equatorial; C13 on C12 axial | 0.00 |
| 2 | C1-C2-C3-O4 -66°; C11-C12-C13-F14 -71° | 0.89 |
| 3 | C1-C2-C3-O4 53°; C11-C12-C13-F14 -40°; C2 on C3 axial; C12 on C3 equatorial; S9 on C8 axial; C2 on C3 equatorial; O4 on C3 axial; C7 on C8 equatorial; C13 on C12 axial | 0.92 |
| 4 | C1-C2-C3-O4 22°; C11-C12-C13-F14 -68° | 2.74 |
| 5 | C1-C2-C3-O4 -160°; C11-C12-C13-F14 68°; C2 on C3 axial; C12 on C3 equatorial; S9 on C8 axial; C2 on C3 equatorial; O4 on C3 axial; C7 on C8 equatorial; C13 on C12 axial | 2.76 |

### CC[C@@]12OCCC[C@H]1SCC[C@@H]2C(F)F

| conformer | shape | energy above the lowest (kcal/mol) |
| --- | --- | --- |
| 1 | C1-C2-C3-O4 52°; C11-C12-C13-F14 60°; C2 on C3 axial; C12 on C3 equatorial; S9 on C8 equatorial; C2 on C3 axial; O4 on C3 equatorial; C7 on C8 equatorial; C13 on C12 axial | 0.00 |
| 2 | C1-C2-C3-O4 152°; C11-C12-C13-F14 59°; C2 on C3 axial; C12 on C3 equatorial; S9 on C8 equatorial; C2 on C3 axial; O4 on C3 equatorial; C7 on C8 equatorial; C13 on C12 axial | 4.64 |
| 3 | C1-C2-C3-O4 45°; C11-C12-C13-F14 165° | 7.39 |

### CC[C@@]12OCCC[C@H]1SCC[C@H]2C(F)F

| conformer | shape | energy above the lowest (kcal/mol) |
| --- | --- | --- |
| 1 | C1-C2-C3-O4 39°; C11-C12-C13-F14 -77°; C2 on C3 axial; C12 on C3 equatorial; S9 on C8 equatorial; C2 on C3 axial; O4 on C3 equatorial; C7 on C8 equatorial; C13 on C12 equatorial | 0.00 |
| 2 | C1-C2-C3-O4 166°; C11-C12-C13-F14 -65°; C2 on C3 axial; C12 on C3 equatorial; S9 on C8 equatorial; C2 on C3 axial; O4 on C3 equatorial; C7 on C8 equatorial; C13 on C12 equatorial | 2.84 |
| 3 | C1-C2-C3-O4 -70°; C11-C12-C13-F14 45° | 5.64 |
| 4 | C1-C2-C3-O4 166°; C11-C12-C13-F14 -172°; C2 on C3 axial; C12 on C3 equatorial; S9 on C8 equatorial; C2 on C3 axial; O4 on C3 equatorial; C7 on C8 equatorial; C13 on C12 equatorial | 6.14 |
| 5 | C1-C2-C3-O4 175°; C11-C12-C13-F14 59°; C2 on C3 axial; C12 on C3 equatorial; S9 on C8 equatorial; C2 on C3 axial; O4 on C3 equatorial; C7 on C8 equatorial; C13 on C12 equatorial | 7.27 |